Tautomers, calculated (gas phase, 298.15 K, ±0.02 eV)

tautomer A	tautomer B	ΔH (A to B) (eV)	ΔG (A to B) (eV)	B at equilibrium (%)
CC(=O)COC(=O)NCC(N)=O	CC(=O)COC(O)=NC=C(N)O	1.706	1.696	<1
CC(=O)COC(=O)NCC(N)=O	CC(=O)COC(O)=NCC(N)=O	0.793	0.818	<1
CC(=O)COC(=O)NCC(N)=O	C=C(O)COC(O)=NC=C(N)O	2.209	2.221	<1
CC(=O)COC(=O)NCC(N)=O	CC(O)=COC(O)=NCC(=N)O	1.818	1.811	<1
CC(=O)COC(=O)NCC1CC1	CC(O)=COC(O)=NCC1CC1	1.334	1.357	<1
CC(=O)COC(=O)NCC1CC1	CC(O)=COC(=O)NCC1CC1	0.407	0.396	<1
CC(=O)COC(=O)NCC1CC1	C=C(O)COC(=O)NCC1CC1	0.435	0.483	<1
CC(=O)COC(=O)NCC1CC1	CC(=O)COC(O)=NCC1CC1	0.844	0.847	<1